## Geometry and vibrations (computed, isolated molecules, Å, at the energy minimum)

### Fc1c[nH]nn1, C2H2FN3

8
C2H2FN3
F -1.914 -0.446 1.243
H -0.986 -0.259 -1.528
H 1.524 0.352 -1.346
N 0.887 0.206 -0.583
C -0.745 -0.171 0.704
N 0.325 0.098 1.466
N 1.335 0.332 0.669
C -0.427 -0.112 -0.626

Frequencies (harmonic, cm-1): 339, 441, 584, 671, 693, 727, 769, 979, 1042, 1062, 1132, 1268, 1351, 1368, 1516, 1632, 3311, 3670
Zero-point energy: 135 kJ/mol
Entropy at 298.15 K (vibrations below 60 cm^-1 counted as 60): 288.7 J/(mol K)
Rotational constants (GHz): 9.929, 3.707, 2.699

### NCc1nocc1CC(=O)[C@H]1C[C@H]2CCCC[C@H]2O1, C14H20N2O3

39
C14H20N2O3
C -0.239 -0.000 0.939
H 2.893 -0.764 -3.676
C -2.257 0.364 3.370
C -2.318 0.874 2.034
C 0.108 -0.593 -3.703
C 1.119 0.342 0.339
C 1.179 0.820 -1.919
H -4.223 1.436 1.022
H 0.870 0.517 4.417
C 1.027 -1.760 -3.360
H 1.537 1.621 -2.568
C -0.131 0.262 -2.462
H 1.712 0.732 1.171
N -3.444 0.293 3.917
H 0.543 -2.382 -2.602
H -1.586 1.397 0.097
N 0.038 0.870 3.963
H 0.568 0.015 -4.488
H -0.602 -0.361 -1.696
C 2.372 -1.254 -2.849
C 1.801 -0.843 -0.355
O -4.341 0.736 2.951
H -0.813 1.088 -2.667
H -0.188 1.746 4.418
H 3.193 0.253 -1.557
C -3.644 1.071 1.853
C 2.239 -0.257 -1.701
O 1.005 1.396 -0.623
H -0.624 2.025 1.405
O -0.503 -1.127 1.295
H -1.367 -0.230 5.183
H -0.737 -1.041 3.744
H 3.003 -2.088 -2.536
H 1.183 -2.394 -4.233
C -1.062 -0.082 4.144
H -0.842 -0.954 -4.097
H 2.641 -1.224 0.220
H 1.090 -1.660 -0.477
C -1.203 1.157 1.091

Frequencies (harmonic, cm-1): 18, 25, 46, 64, 91, 112, 135, 176, 179, 187, 252, 266, 289, 305, 329, 332, 354, 370, 392, 412, 452, 481, 514, 593, 606, 611, 640, 677, 712, 733, 772, 795, 820, 829, 849, 871, 876, 890, 910, 918, 928, 939, 952, 962, 1001, 1012, 1022, 1046, 1064, 1071, 1086, 1102, 1118, 1128, 1150, 1156, 1169, 1187, 1192, 1212, 1226, 1229, 1277, 1282, 1290, 1297, 1310, 1312, 1341, 1347, 1349, 1361, 1374, 1378, 1389, 1391, 1407, 1407, 1418, 1438, 1461, 1490, 1494, 1496, 1507, 1508, 1519, 1532, 1660, 1665, 1773, 3017, 3022, 3024, 3032, 3035, 3036, 3045, 3057, 3065, 3070, 3078, 3083, 3084, 3088, 3100, 3100, 3128, 3265, 3497, 3584
Zero-point energy: 878 kJ/mol
Entropy at 298.15 K (vibrations below 60 cm^-1 counted as 60): 552.6 J/(mol K)
Rotational constants (GHz): 0.843, 0.196, 0.178

### NCc1nocc1CC(=O)[C@H]1C[C@H]2CCCC[C@@H]2O1, C14H20N2O3

39
C14H20N2O3
O -1.492 -0.222 2.806
N -1.335 1.111 2.434
C 0.451 2.581 1.693
H 1.077 3.248 3.520
C 2.248 -1.319 1.010
H -1.818 -0.521 -3.797
H -1.996 -2.103 -1.188
H -1.446 -2.712 -2.745
C -0.889 1.081 -1.645
H -2.817 1.369 -2.582
C -0.202 -0.056 -0.936
H 1.399 -2.890 -1.534
C 0.661 0.044 2.317
C -2.277 -0.709 -2.822
C 0.862 -2.130 -0.972
C -0.105 -1.296 -1.799
H 2.648 -0.515 2.925
H -0.320 1.347 -2.539
O 1.150 0.217 -0.566
H 0.389 -1.002 -2.733
C -1.491 -1.820 -2.118
C -2.296 0.595 -2.018
C -0.068 1.258 2.144
O 2.697 -2.408 1.295
H -3.300 -1.034 -3.013
H 2.552 0.707 1.649
H 2.732 -1.001 -1.011
H -0.274 -1.871 2.987
C 2.109 -0.211 2.031
H 0.909 2.449 0.712
H 0.337 -2.623 -0.152
C -0.293 -0.826 2.727
H -0.778 -0.306 -0.032
H -2.865 0.440 -1.098
H -0.400 3.259 1.586
N 1.487 3.043 2.618
H 1.893 3.905 2.278
C 1.812 -1.044 -0.422
H -0.951 1.964 -1.007

Frequencies (harmonic, cm-1): 18, 35, 51, 57, 81, 88, 120, 159, 189, 209, 220, 238, 284, 310, 321, 336, 356, 387, 428, 439, 449, 481, 497, 546, 580, 608, 612, 651, 690, 738, 774, 804, 832, 850, 855, 863, 876, 881, 911, 922, 938, 941, 959, 968, 989, 1008, 1043, 1069, 1072, 1078, 1090, 1110, 1123, 1142, 1144, 1154, 1175, 1185, 1203, 1211, 1233, 1263, 1274, 1275, 1286, 1304, 1306, 1316, 1325, 1329, 1341, 1354, 1358, 1374, 1382, 1393, 1412, 1418, 1430, 1466, 1475, 1491, 1494, 1497, 1503, 1508, 1515, 1533, 1651, 1662, 1764, 2959, 3008, 3020, 3022, 3025, 3030, 3035, 3036, 3056, 3077, 3079, 3082, 3085, 3088, 3092, 3133, 3135, 3262, 3504, 3592
Zero-point energy: 877 kJ/mol
Entropy at 298.15 K (vibrations below 60 cm^-1 counted as 60): 556.5 J/(mol K)
Rotational constants (GHz): 0.504, 0.332, 0.265

### NCc1nocc1CC(=O)[C@H]1C[C@@H]2CCCC[C@H]2O1, C14H20N2O3

39
C14H20N2O3
C 1.058 2.047 0.773
C -0.068 0.787 -2.054
H -0.338 -1.242 -2.793
H 0.051 -0.725 0.177
C 1.086 2.634 -0.603
H -0.313 1.080 -3.080
C -2.488 0.015 0.564
C 3.262 0.603 0.812
H -1.717 -2.797 -1.190
C 0.144 -0.739 -1.953
C 1.180 1.578 -1.690
C -2.997 -1.389 0.913
H 2.753 -1.364 0.960
H -1.188 -2.190 1.758
O 2.212 1.383 -2.291
N 1.685 0.904 2.628
H 3.708 -1.040 -0.320
C -1.872 -2.429 0.939
H -3.743 -1.689 0.172
O -1.157 1.130 -1.190
C -0.581 -1.054 -0.656
H -0.246 -3.161 -0.297
H 0.177 3.217 -0.752
C 2.024 1.201 1.399
H -3.503 -1.369 1.878
O 0.472 1.549 2.858
C 0.132 2.217 1.744
C -1.076 -2.458 -0.370
H 3.627 1.249 0.015
H -0.793 2.764 1.782
H -2.443 -0.449 -1.517
N 2.926 -0.695 0.221
H 4.027 0.551 1.591
C -1.745 -0.091 -0.744
H 1.202 -0.988 -1.942
H 1.953 3.282 -0.725
H -1.804 0.369 1.339
H -3.316 0.721 0.493
H -2.289 -3.414 1.152

Frequencies (harmonic, cm-1): 25, 42, 59, 69, 78, 100, 122, 162, 186, 205, 236, 238, 269, 311, 325, 333, 350, 391, 416, 444, 457, 481, 506, 555, 560, 604, 613, 653, 710, 751, 759, 804, 828, 849, 855, 857, 874, 882, 912, 935, 940, 943, 960, 978, 984, 1002, 1051, 1065, 1068, 1076, 1095, 1097, 1129, 1140, 1147, 1155, 1173, 1184, 1200, 1217, 1233, 1260, 1272, 1281, 1283, 1291, 1310, 1323, 1329, 1338, 1345, 1348, 1359, 1373, 1380, 1390, 1413, 1417, 1431, 1466, 1470, 1490, 1493, 1498, 1500, 1509, 1511, 1523, 1651, 1658, 1766, 2945, 3013, 3021, 3022, 3024, 3028, 3030, 3043, 3060, 3061, 3076, 3081, 3085, 3096, 3105, 3122, 3142, 3269, 3498, 3589
Zero-point energy: 877 kJ/mol
Entropy at 298.15 K (vibrations below 60 cm^-1 counted as 60): 553.7 J/(mol K)
Rotational constants (GHz): 0.506, 0.348, 0.297